Geometry (computed, isolated molecules, Å, at the energy minimum)

49
C18H28N2O
H -0.963 -1.014 0.390
H -2.167 -1.068 5.202
H -0.410 2.667 -1.428
H -0.273 -2.725 -0.768
C -1.788 -0.993 3.021
H -2.815 0.312 0.072
H 0.271 0.511 -3.421
H -3.220 -0.137 -2.096
C 0.676 -3.098 -0.384
H 3.443 1.886 1.478
C 0.351 2.159 -2.022
C -0.722 0.032 0.214
H 2.470 -1.012 -0.639
H 2.150 -2.654 1.107
C -0.691 0.724 1.544
C 1.950 2.120 -0.069
C 2.409 0.003 1.222
C 1.271 -2.173 0.670
N -2.721 -2.743 3.982
H 0.493 -4.089 0.027
H -1.634 -0.854 -2.116
H -2.330 2.012 -2.896
C -1.775 1.083 -3.063
H 1.230 2.542 0.634
H 0.564 -2.041 1.493
H 0.344 -0.597 -1.472
N -2.656 -3.026 2.763
C -0.294 1.424 -3.208
C 0.603 -0.009 -0.587
H 3.804 1.052 -0.022
H 2.429 2.974 -0.556
C 1.238 1.286 -1.134
C 2.996 1.298 0.674
C -1.952 0.597 -0.534
H -0.305 1.736 1.551
H 2.035 0.919 -1.797
H 3.201 -0.604 1.667
H 1.703 0.225 2.026
C -2.203 -1.496 4.218
C -1.178 0.285 2.716
H 0.994 2.952 -2.410
H -2.127 0.688 -4.019
O -2.053 -1.908 2.083
C -2.161 0.093 -1.968
H -0.195 2.046 -4.100
H 1.357 -3.205 -1.230
H -1.124 0.942 3.574
H -1.936 1.688 -0.524
C 1.713 -0.813 0.133
SMILES: CC[C@@H]1CCC[C@@H]2CCCCC[C@H](/C=C\c3cnno3)[C@@H]21

56
C22H32NP
H -2.850 2.836 5.718
H -0.383 -1.744 -6.701
N 1.517 -0.795 0.196
H -0.234 -3.294 -1.692
H 2.490 -0.555 -1.592
H -1.133 0.117 -0.256
H 1.819 -3.374 -0.680
C -1.003 2.225 6.592
C 0.587 0.928 1.571
H 1.755 -0.914 -3.816
H -0.729 -2.579 -4.355
H -0.615 1.714 -0.753
C 2.955 -3.031 -2.486
H -0.689 -0.834 -4.469
H -4.707 3.456 2.715
C -1.869 2.430 5.522
H 1.137 -1.005 -6.203
H 1.647 0.981 4.891
H 3.338 -2.536 -0.411
H -4.596 2.486 4.179
C 0.225 1.224 2.686
C -1.492 2.121 4.213
C 1.044 -1.694 -3.509
C 1.806 -3.023 -3.486
H 1.696 1.222 -0.176
C 0.267 1.706 6.373
C 0.665 1.389 5.082
C -0.001 0.143 -2.107
H 0.943 1.548 7.200
C -4.043 3.161 3.528
H 0.740 0.796 -2.581
C 0.553 -1.291 -2.095
C -0.530 -2.252 -1.593
C 1.785 -1.277 -1.155
H -1.323 2.474 7.594
H 3.725 -2.330 -2.821
C -0.072 -1.729 -4.557
H 3.420 -4.018 -2.457
H 0.955 -2.757 -6.184
C 2.493 -2.619 -1.095
P -2.609 2.299 2.773
C -1.830 3.751 1.950
C -0.204 1.582 4.003
C 0.440 -1.817 -5.991
H -1.702 4.583 2.643
H -2.468 4.065 1.124
H 0.906 -1.436 0.689
H 2.195 -3.235 -4.483
H -0.907 0.200 -2.712
C -0.306 0.668 -0.707
H -3.758 4.054 4.086
H -0.860 3.464 1.548
H -0.769 -2.078 -0.545
H 1.108 -3.833 -3.252
H -1.451 -2.112 -2.159
C 0.923 0.541 0.201
SMILES: CC[C@@H]1CCC[C@@H]2N[C@H](C#Cc3ccccc3P(C)C)CC[C@@]12C

56
C22H32NP
H -0.403 -3.922 3.184
H -4.901 -3.766 3.972
H 3.060 0.059 0.225
H 2.924 3.001 -2.201
H 0.953 0.702 -4.888
H 4.050 0.435 -1.168
C -2.122 1.056 0.606
H -5.272 -0.354 1.410
H -0.618 -3.110 0.771
H -1.661 1.622 -2.063
P -0.642 -1.517 2.645
C -0.242 -2.102 0.946
H 1.878 1.909 1.074
C -1.371 2.100 -0.095
C 0.267 2.300 -1.875
H 0.775 0.624 0.626
H 0.164 3.379 -1.682
C -3.067 -2.825 3.383
H 2.419 -0.646 -3.399
H 0.043 0.027 -3.543
C 0.413 2.144 -3.384
H -0.527 2.438 -3.860
C -0.035 -2.975 3.581
C 2.114 0.356 -3.095
C 2.605 2.835 -1.172
H 1.097 -0.272 -1.345
C 3.416 -1.614 -1.063
H 2.922 1.033 -3.394
H 2.531 -2.196 -0.802
H 2.259 3.793 -0.776
H -0.304 -2.892 4.633
N -0.907 1.577 -1.390
C -3.275 -0.902 1.949
H 0.081 3.584 0.514
C 0.826 0.743 -3.805
H -6.327 -2.187 2.701
H -2.465 -3.527 3.942
C 1.932 0.400 -1.579
H 1.167 2.854 -3.731
H 0.843 -2.097 0.830
H -2.027 2.971 -0.224
H -0.668 -1.420 0.210
C -2.452 -1.803 2.658
C -5.252 -2.081 2.690
C -0.148 2.540 0.736
H 4.242 -1.965 -0.445
C -4.451 -2.966 3.402
H 1.053 -2.970 3.516
C -4.664 -1.054 1.965
C -2.683 0.172 1.213
H -0.398 2.482 1.793
C 1.048 1.659 0.412
H 3.477 2.537 -0.592
C 3.168 -0.125 -0.846
C 1.489 1.795 -1.070
H 3.665 -1.839 -2.098
SMILES: CC[C@@H]1CCC[C@H]2N[C@@H](C#Cc3ccccc3P(C)C)CC[C@@]12C